Calculated bond strengths (gas phase, 298.15 K, machine-learned potential, ±0.03 eV):

CC(C)c1cc(C(C)(C)C)no1

bond: radicals formed; bond dissociation enthalpy (eV)
C-C: [CH3] (methyl radical) + C[CH]c1cc(C(C)(C)C)no1; 3.307
C-C: C[C](C)c1cc(C(C)C)on1 + [CH3] (methyl radical); 3.365
C-H: C[C](C)c1cc(C(C)(C)C)no1 + [H] (hydrogen atom); 3.669
C-H: [CH2]C(C)c1cc(C(C)(C)C)no1 + [H] (hydrogen atom); 4.453
C-H: [CH2]C(C)(C)c1cc(C(C)C)on1 + [H] (hydrogen atom); 4.456
C-C: CC(C)c1c[c]no1 + C[C](C)C (tert-butyl radical); 4.587
C-C: C[CH]C (isopropyl radical) + CC(C)(C)c1c[c]on1; 4.746
C-H: CC(C)c1[c]c(C(C)(C)C)no1 + [H] (hydrogen atom); 5.222

COC(=O)c1cccc(C(=O)CC(C)C)c1

C-C: [CH2]C(=O)c1cccc(C(=O)OC)c1 + C[CH]C (isopropyl radical); 3.581
C-C: COC(=O)c1cccc([C]=O)c1 + [CH2]C(C)C; 3.691
C-O: [CH3] (methyl radical) + CC(C)CC(=O)c1cccc(C([O])=O)c1; 3.819
C-C: C[CH]CC(=O)c1cccc(C(=O)OC)c1 + [CH3] (methyl radical); 3.827
C-H: COC(=O)c1cccc(C(=O)[CH]C(C)C)c1 + [H] (hydrogen atom); 3.983
C-H: COC(=O)c1cccc(C(=O)C[C](C)C)c1 + [H] (hydrogen atom); 4.189
C-C: COC(=O)c1c[c]ccc1 + CC(C)C[C]=O; 4.252
C-H: [CH2]OC(=O)c1cccc(C(=O)CC(C)C)c1 + [H] (hydrogen atom); 4.304
C-O: C[O] (methoxy radical) + CC(C)CC(=O)c1cccc([C]=O)c1; 4.379
C-H: [CH2]C(C)CC(=O)c1cccc(C(=O)OC)c1 + [H] (hydrogen atom); 4.417
C-C: CO[C]=O + CC(C)CC(=O)c1c[c]ccc1; 4.677
C-H: COC(=O)c1cc[c]c(C(=O)CC(C)C)c1 + [H] (hydrogen atom); 4.868
C-H: COC(=O)c1[c]c(C(=O)CC(C)C)ccc1 + [H] (hydrogen atom); 4.889
C-H: COC(=O)c1c[c]cc(C(=O)CC(C)C)c1 + [H] (hydrogen atom); 4.897
C-H: COC(=O)c1[c]ccc(C(=O)CC(C)C)c1 + [H] (hydrogen atom); 4.936

c1cnc(-c2ccncc2)c(C2CCC2)c1

C-H: c1cnc(-c2ccncc2)c([C]2CCC2)c1 + [H] (hydrogen atom); 3.768
C-H: [CH]1CC(c2cccnc2-c2ccncc2)C1 + [H] (hydrogen atom); 4.356
C-H: [CH]1CCC1c1cccnc1-c1ccncc1 + [H] (hydrogen atom); 4.377
C-C: [c]1cccnc1-c1ccncc1 + [CH]1CCC1; 4.389
C-H: [c]1cc(-c2ncccc2C2CCC2)ccn1 + [H] (hydrogen atom); 4.661
C-H: [c]1ccc(C2CCC2)c(-c2ccncc2)n1 + [H] (hydrogen atom); 4.663
C-C: [c]1ncccc1C1CCC1 + [c]1ccncc1; 4.791
C-H: [c]1ccnc(-c2ccncc2)c1C1CCC1 + [H] (hydrogen atom); 4.825
C-H: [c]1cnccc1-c1ncccc1C1CCC1 + [H] (hydrogen atom); 4.850
C-H: [c]1cnc(-c2ccncc2)c(C2CCC2)c1 + [H] (hydrogen atom); 4.910